**Acidities (calculated, gas phase, 298.15 K, from a machine-learned potential, ±0.02 eV)**

**C#CC1(C)CCCNC1**

ion formed	atom	deprotonation enthalpy (eV)
[C-]#CC1(C)CCCNC1	C	16.238
C#CC1(C)CCC[N-]C1	N	16.719

**CC(C)CN=CS(C)=O**

ion formed	atom	deprotonation enthalpy (eV)
[CH2-]S(=O)C=NCC(C)C	C	15.918